Computed bond strengths (gas phase, 298.15 K, ±0.5 kcal/mol)

N#CC1CC(C(N)=O)OC1=O

bond: radicals formed, bond dissociation enthalpy (kcal/mol)
- C-C: N#CC1C[CH]OC1=O + N[C]=O, 86.5
- C-H: N#C[C]1CC(C(N)=O)OC1=O + [H] (hydrogen atom), 88.0
- C-H: N#CC1C[C](C(N)=O)OC1=O + [H] (hydrogen atom), 91.6
- C-H: N#CC1[CH]C(C(N)=O)OC1=O + [H] (hydrogen atom), 101.1
- C-N: N#CC1CC([C]=O)OC1=O + [NH2] (amino radical), 104.2
- C-C: [C]#N + NC(=O)C1C[CH]C(=O)O1, 109.0
- N-H: N#CC1CC(C([NH])=O)OC1=O + [H] (hydrogen atom), 115.9

N#CC1CC(C2CC2)C(=O)O1

- C-H: N#CC1C[C](C2CC2)C(=O)O1 + [H] (hydrogen atom), 88.2
- C-H: N#C[C]1CC(C2CC2)C(=O)O1 + [H] (hydrogen atom), 88.8
- C-C: N#CC1C[CH]C(=O)O1 + [CH]1CC1, 94.6
- C-H: N#CC1[CH]C(C2CC2)C(=O)O1 + [H] (hydrogen atom), 101.1
- C-H: N#CC1CC([C]2CC2)C(=O)O1 + [H] (hydrogen atom), 106.4
- C-H: N#CC1CC(C2[CH]C2)C(=O)O1 + [H] (hydrogen atom), 109.4
- C-C: [C]#N + O=C1O[CH]CC1C1CC1, 113.1